## Proton affinities of C=CCOC(=O)C=C, computed (gas phase, 298.15 K, ±0.5 kcal/mol)

| ion formed | atom | proton affinity (kcal/mol) |
| --- | --- | --- |
| C=CCOC(=[OH+])C=C | O | 201.3 |
| C=CC[OH+]C(=O)C=C | O | 182.1 |